# Arch cut from germanium, Ge34H52, heated, 1.5 ps at each temperature, calculated

| temperature (K) | bonds left from before heating | pieces | outcome |
| --- | --- | --- | --- |
| 300 | 100% | 1 | holds its shape |
| 700 | 100% | 1 | holds its shape |
| 1100 | 100% | 1 | holds its shape |
| 1600 | 100% | 1 | bends but holds |
| 2200 | 98% | 1 | bends but holds |

---

# Bracelet cut from silver, Ag52

Root-mean-square spreads of the atoms along three axes (Å): as cut 5.2 × 4.8 × 1.3, relaxed 3.2 × 3.1 × 1.8

Energy released: 21.0 eV, error not measured

---

# Heart cut from potassium bromide, K14Br14, heated, 1.5 ps at each temperature

temperature (K)  bonds left from before heating  pieces  outcome
300              100%                            1       bends but holds
700              96%                             1       bends but holds
1100             82%                             1       rearranges
1600             65%                             1       loses its order and draws into a ball
2200             47%                             1       loses its order and draws into a ball

Relaxed (Å):
K -6.17 -1.99 7.51
Br -5.33 -3.31 4.83
K -2.90 -4.42 6.33
Br -3.35 -2.56 8.84
K -4.43 -0.46 3.91
Br -5.32 0.83 6.60
K -2.79 0.58 8.37
Br 0.22 -2.50 -0.36
K -0.09 -3.22 2.65
Br 0.06 -3.62 5.90
K -0.10 -2.74 8.99
K 0.09 0.48 0.54
Br -1.41 -0.30 3.23
K 1.05 -0.45 5.31
Br 0.26 0.32 8.37
K 3.27 -2.06 0.09
Br 2.87 -2.39 3.19
K 3.63 -3.36 6.24
Br 2.90 -3.12 9.48
Br 3.12 0.98 0.65
K 4.94 0.30 3.21
Br 4.01 -0.10 6.23
K 3.45 0.06 9.27
Br 6.55 -3.98 7.04
K 6.00 -3.38 9.98
Br 7.87 0.08 3.90
K 7.22 -0.84 6.76
Br 6.46 -0.34 9.90

---

# Horse cut from copper, Cu68

Root-mean-square spreads of the atoms along three axes (Å): as cut 6.2 × 2.8 × 1.9, relaxed 3.8 × 2.1 × 2.0

Energy released: 27.9 eV, error not measured

---

# Letter cut from germanium, Ge31H42, heated, 1.5 ps at each temperature

temperature (K),bonds left from before heating,pieces,outcome
300,100%,1,holds its shape
700,100%,1,holds its shape
1100,100%,1,holds its shape
1600,100%,1,bends but holds
2200,98%,2,loses a piece

Pieces at the end of 2200 K: Ge31H40 and H2

---

# Windmill cut from cubic boron nitride, B10H26N10, heated, 1.5 ps at each temperature

temperature (K): 300, 700, 1100, 1600, 2200
bonds left from before heating: 100%, 96%, 90%, 90%, 84%
pieces: 1, 1, 3, 3, 4
outcome: holds its shape, holds its shape, loses a piece, loses a piece, breaks up

Pieces at the end of 1100 K: B5H15N6, B3H6N3 and B2H5N